Electron affinities of radicals (calculated, gas phase, 298.15 K, machine-learned potential, ±0.5 kcal/mol)

radical: anion | electron affinity (kcal/mol)
CC(O[O])c1ccc(F)cc1: CC(O[O-])c1ccc(F)cc1 | 37.8
CC(C)(C)C(CCl)C[CH]C(N)=O: CC(C)(C)C(CCl)C[CH-]C(N)=O | 41.3
[O]CCc1c[nH]cn1: [O-]CCc1c[nH]cn1 | 45.2
OCCC1=C[N]C=N1: OCCc1c[n-]cn1 | 65.9
CC(C)(C)C(CCl)CCC([NH])=O: CC(C)(C)C(CCl)CCC([NH-])=O | 68.3
[C]#CCN=CCC=C: [C-]#CCN=CCC=C | 75.3
[O]C(=O)N(c1ccc(F)cc1)C1CO1: O=C([O-])N(c1ccc(F)cc1)C1CO1 | 91.3